Bond strengths of ClC(Cl)Cl (computed, isolated molecules, 298.15 K, ±0.016 eV)

| bond | radicals formed | bond dissociation enthalpy (eV) |
| --- | --- | --- |
| C-H | Cl[C](Cl)Cl + [H] | 4.042 |
| C-Cl | [Cl] + Cl[CH]Cl | 3.214 |